Computed effects of one substituent (gas phase, 298.15 K, machine-learned potential, ±0.5 kcal/mol)

Bond dissociation enthalpy:

{"substituent": "bromo", "molecule": "CCN1CCC(Br)CC1=O", "product": "CCN1C[CH]C(Br)CC1=O + [H]", "bond_dissociation_enthalpy_kcal_per_mol": 96.9}
{"substituent": "chloro", "molecule": "CCN1CCC(Cl)CC1=O", "product": "CCN1C[CH]C(Cl)CC1=O + [H]", "bond_dissociation_enthalpy_kcal_per_mol": 99.0}
{"substituent": "tert-butyl", "molecule": "CCN1CCC(C(C)(C)C)CC1=O", "product": "CCN1C[CH]C(C(C)(C)C)CC1=O + [H]", "bond_dissociation_enthalpy_kcal_per_mol": 99.2}
{"substituent": "carbamoyl", "molecule": "CCN1CCC(C(N)=O)CC1=O", "product": "CCN1C[CH]C(C(N)=O)CC1=O + [H]", "bond_dissociation_enthalpy_kcal_per_mol": 99.2}
{"substituent": "H", "molecule": "CCN1CCCCC1=O", "product": "CCN1C[CH]CCC1=O + [H]", "bond_dissociation_enthalpy_kcal_per_mol": 99.4}
{"substituent": "ethyl", "molecule": "CCC1CCN(CC)C(=O)C1", "product": "CCC1[CH]CN(CC)C(=O)C1 + [H]", "bond_dissociation_enthalpy_kcal_per_mol": 99.7}
{"substituent": "acetyl", "molecule": "CCN1CCC(C(C)=O)CC1=O", "product": "CCN1C[CH]C(C(C)=O)CC1=O + [H]", "bond_dissociation_enthalpy_kcal_per_mol": 99.7}
{"substituent": "cyclopropyl", "molecule": "CCN1CCC(C2CC2)CC1=O", "product": "CCN1C[CH]C(C2CC2)CC1=O + [H]", "bond_dissociation_enthalpy_kcal_per_mol": 99.8}
{"substituent": "dimethylamino", "molecule": "CCN1CCC(N(C)C)CC1=O", "product": "CCN1C[CH]C(N(C)C)CC1=O + [H]", "bond_dissociation_enthalpy_kcal_per_mol": 99.8}
{"substituent": "methyl", "molecule": "CCN1CCC(C)CC1=O", "product": "CCN1C[CH]C(C)CC1=O + [H]", "bond_dissociation_enthalpy_kcal_per_mol": 99.8}
{"substituent": "methylsulfonyl", "molecule": "CCN1CCC(S(C)(=O)=O)CC1=O", "product": "CCN1C[CH]C(S(C)(=O)=O)CC1=O + [H]", "bond_dissociation_enthalpy_kcal_per_mol": 99.9}
{"substituent": "benzyl", "molecule": "CCN1CCC(Cc2ccccc2)CC1=O", "product": "CCN1C[CH]C(Cc2ccccc2)CC1=O + [H]", "bond_dissociation_enthalpy_kcal_per_mol": 99.9}
{"substituent": "formyl", "molecule": "CCN1CCC(C=O)CC1=O", "product": "CCN1C[CH]C(C=O)CC1=O + [H]", "bond_dissociation_enthalpy_kcal_per_mol": 100.0}
{"substituent": "amino", "molecule": "CCN1CCC(N)CC1=O", "product": "CCN1C[CH]C(N)CC1=O + [H]", "bond_dissociation_enthalpy_kcal_per_mol": 100.3}
{"substituent": "phenyl", "molecule": "CCN1CCC(c2ccccc2)CC1=O", "product": "CCN1C[CH]C(c2ccccc2)CC1=O + [H]", "bond_dissociation_enthalpy_kcal_per_mol": 100.3}
{"substituent": "nitro", "molecule": "CCN1CCC([N+](=O)[O-])CC1=O", "product": "CCN1C[CH]C([N+](=O)[O-])CC1=O + [H]", "bond_dissociation_enthalpy_kcal_per_mol": 100.4}
{"substituent": "trifluoromethyl", "molecule": "CCN1CCC(C(F)(F)F)CC1=O", "product": "CCN1C[CH]C(C(F)(F)F)CC1=O + [H]", "bond_dissociation_enthalpy_kcal_per_mol": 100.4}
{"substituent": "fluoro", "molecule": "CCN1CCC(F)CC1=O", "product": "CCN1C[CH]C(F)CC1=O + [H]", "bond_dissociation_enthalpy_kcal_per_mol": 101.0}
{"substituent": "ethynyl", "molecule": "C#CC1CCN(CC)C(=O)C1", "product": "C#CC1[CH]CN(CC)C(=O)C1 + [H]", "bond_dissociation_enthalpy_kcal_per_mol": 101.0}
{"substituent": "methoxy", "molecule": "CCN1CCC(OC)CC1=O", "product": "CCN1C[CH]C(OC)CC1=O + [H]", "bond_dissociation_enthalpy_kcal_per_mol": 101.1}

Deprotonation enthalpy:

{"substituent": "nitro", "molecule": "O=[N+]([O-])COCS", "product": "O=[N+]([O-])[CH-]OCS", "deprotonation_enthalpy_kcal_per_mol": 351.4}
{"substituent": "formyl", "molecule": "O=CCOCS", "product": "O=C[CH-]OCS", "deprotonation_enthalpy_kcal_per_mol": 356.5}
{"substituent": "acetyl", "molecule": "CC(=O)COCS", "product": "CC(=O)[CH-]OCS", "deprotonation_enthalpy_kcal_per_mol": 359.6}
{"substituent": "carboxy", "molecule": "O=C(O)COCS", "product": "O=C(O)[CH-]OCS", "deprotonation_enthalpy_kcal_per_mol": 361.4}
{"substituent": "methylsulfonyl", "molecule": "CS(=O)(=O)COCS", "product": "CS(=O)(=O)[CH-]OCS", "deprotonation_enthalpy_kcal_per_mol": 362.6}
{"substituent": "methoxycarbonyl", "molecule": "COC(=O)COCS", "product": "COC(=O)[CH-]OCS", "deprotonation_enthalpy_kcal_per_mol": 364.4}
{"substituent": "cyano", "molecule": "N#CCOCS", "product": "N#C[CH-]OCS", "deprotonation_enthalpy_kcal_per_mol": 367.7}

{"substituent": "nitro", "molecule": "O=C(NC[N+](=O)[O-])c1cccc(F)c1", "product": "O=C(N[CH-][N+](=O)[O-])c1cccc(F)c1", "deprotonation_enthalpy_kcal_per_mol": 339.9}
{"substituent": "formyl", "molecule": "O=CCNC(=O)c1cccc(F)c1", "product": "O=C[CH-]NC(=O)c1cccc(F)c1", "deprotonation_enthalpy_kcal_per_mol": 344.3}
{"substituent": "acetyl", "molecule": "CC(=O)CNC(=O)c1cccc(F)c1", "product": "CC(=O)[CH-]NC(=O)c1cccc(F)c1", "deprotonation_enthalpy_kcal_per_mol": 347.0}
{"substituent": "carboxy", "molecule": "O=C(O)CNC(=O)c1cccc(F)c1", "product": "O=C(O)[CH-]NC(=O)c1cccc(F)c1", "deprotonation_enthalpy_kcal_per_mol": 350.6}
{"substituent": "methoxycarbonyl", "molecule": "COC(=O)CNC(=O)c1cccc(F)c1", "product": "COC(=O)[CH-]NC(=O)c1cccc(F)c1", "deprotonation_enthalpy_kcal_per_mol": 353.8}
{"substituent": "cyano", "molecule": "N#CCNC(=O)c1cccc(F)c1", "product": "N#C[CH-]NC(=O)c1cccc(F)c1", "deprotonation_enthalpy_kcal_per_mol": 355.4}
{"substituent": "carbamoyl", "molecule": "NC(=O)CNC(=O)c1cccc(F)c1", "product": "NC(=O)[CH-]NC(=O)c1cccc(F)c1", "deprotonation_enthalpy_kcal_per_mol": 356.6}
{"substituent": "methylsulfonyl", "molecule": "CS(=O)(=O)CNC(=O)c1cccc(F)c1", "product": "CS(=O)(=O)[CH-]NC(=O)c1cccc(F)c1", "deprotonation_enthalpy_kcal_per_mol": 356.7}